Distorted molecules: computed positions (Å), displacements from the relaxed shape (Å), forces (eV/Å, ±0.009) and work on the way back, half of force times distance (eV); atoms in the order of the SMILES, hydrogens last

# C=C(CO/C=C\S)[S@@](C)=O

atom x y z dx dy dz Fx Fy Fz work
C1 1.501 -1.743 0.906 -0.021 0.047 0.018 3.561 -6.730 -2.353 0.217
C2 1.164 -0.551 0.790 0.012 -0.038 -0.034 -1.115 5.329 1.652 0.136
C3 1.583 0.388 -0.233 0.018 -0.038 0.036 -0.357 2.405 -1.710 0.080
O4 0.226 0.888 -0.887 -0.242 -0.084 0.112 7.291 2.982 5.733 0.686
C5 -0.190 0.014 -1.656 0.034 -0.043 0.079 -4.125 -1.101 -3.845 0.198
C6 -1.249 0.422 -2.309 0.138 0.053 -0.002 -3.976 -3.170 -3.738 0.355
S7 -2.127 1.883 -2.250 0.063 -0.038 -0.054 0.455 1.417 0.673 0.031
S8 0.424 0.148 2.309 0.125 -0.011 0.053 -2.505 -2.139 0.244 0.138
C9 -1.309 0.349 1.552 0.013 0.001 0.047 1.105 -0.988 -0.850 0.013
O10 0.217 -1.063 3.231 0.046 -0.119 -0.004 0.653 1.906 -1.080 0.096
H11 1.370 -2.439 1.700 0.117 -0.052 -0.050 -0.610 0.125 0.791 0.059
H12 2.135 -2.206 0.062 0.030 0.032 -0.032 -1.041 0.726 1.132 0.022
H13 2.096 1.357 0.139 0.012 0.066 -0.004 -1.023 -1.684 -0.443 0.061
H14 2.246 -0.085 -1.033 0.005 0.010 -0.081 -1.106 0.626 0.900 0.036
H15 0.064 -0.960 -1.839 -0.159 -0.038 0.005 1.601 -2.247 0.386 0.084
H16 -1.867 -0.351 -2.959 0.030 0.019 -0.056 1.624 1.552 1.277 -0.003
H17 -1.187 2.578 -1.536 -0.023 0.008 0.098 -0.641 -0.239 -0.409 0.014
H18 -1.976 0.568 2.343 -0.001 -0.132 0.043 -0.442 0.662 0.837 0.025
H19 -1.639 -0.625 1.139 0.009 0.000 -0.005 0.662 0.244 0.354 -0.002
H20 -1.307 1.037 0.709 -0.031 -0.035 0.013 -0.011 0.327 0.450 0.003

Sum of the work: 2.248 eV. Energy above the relaxed shape: 2.331 eV

# CC(=O)Nc1ccc(F)o1

atom x y z dx dy dz Fx Fy Fz work
C1 -1.552 -1.579 1.825 0.117 0.154 -0.022 -4.779 -1.785 3.075 0.451
C2 -0.890 -0.439 1.226 -0.090 0.161 -0.142 0.518 -3.210 7.729 0.830
O3 -0.457 0.296 2.128 0.011 -0.030 0.051 0.097 1.998 -2.585 0.095
N4 -0.493 -0.675 0.023 -0.073 0.006 -0.030 -2.594 -2.806 -0.716 -0.097
C5 0.283 0.193 -0.383 -0.079 -0.078 0.196 11.107 8.526 -7.467 1.503
C6 1.177 1.409 -0.048 0.217 -0.018 0.165 -3.213 -4.822 -6.094 0.808
C7 1.699 1.954 -1.526 0.070 0.043 -0.124 -16.343 -39.604 1.586 1.522
C8 1.239 0.933 -2.473 -0.121 -0.065 -0.126 -1.340 2.573 15.203 0.960
F9 1.603 0.762 -3.543 -0.089 -0.133 0.069 3.709 -1.264 -12.561 0.514
O10 0.735 -0.266 -1.935 0.142 -0.248 -0.039 -1.399 3.533 3.162 0.599
H11 -1.247 -1.935 3.021 0.057 0.125 0.204 -0.771 1.541 -3.822 0.316
H12 -1.723 -2.479 1.231 -0.033 0.098 0.069 0.502 0.011 -0.138 0.013
H13 -2.652 -1.120 1.809 0.031 0.239 -0.171 1.590 -1.294 0.895 0.207
H14 -0.649 -1.490 -0.549 0.058 -0.023 -0.047 -0.394 -0.102 0.447 0.021
H15 0.855 1.788 0.862 -0.074 -0.080 0.099 0.144 1.482 1.489 -0.009
H16 1.950 2.642 -1.500 -0.266 -0.160 0.017 13.165 35.223 -0.205 4.571

Sum of the work: 12.303 eV. Energy above the relaxed shape: 11.560 eV

# NCCSSCN

atom x y z dx dy dz Fx Fy Fz work
N1 -3.107 -0.306 0.266 -0.013 0.064 -0.059 -0.189 -2.159 2.453 0.140
C2 -2.123 0.347 -0.521 -0.017 0.083 0.010 4.153 -6.162 1.834 0.282
C3 -0.926 0.946 0.222 0.006 0.023 0.038 1.019 -2.679 -2.433 0.074
S4 0.097 -0.240 1.205 0.042 -0.008 0.024 -0.682 -0.165 -0.751 0.023
S5 0.855 -1.433 -0.312 -0.043 0.007 -0.090 0.052 0.618 1.039 0.046
C6 2.396 -0.427 -0.621 -0.014 0.050 0.037 -0.139 -2.564 -2.308 0.106
N7 3.288 -0.183 0.433 -0.039 0.014 0.027 2.735 -4.070 -2.894 0.121
H8 -2.693 -1.083 0.903 -0.043 -0.004 0.009 -0.599 1.693 -1.786 -0.001
H9 -3.488 0.313 0.953 0.009 0.009 -0.010 -0.476 0.582 0.293 0.001
H10 -2.545 0.965 -1.145 0.061 -0.057 -0.010 -2.151 3.658 -3.207 0.154
H11 -1.711 -0.544 -1.150 0.008 -0.058 0.071 -0.383 1.752 0.549 0.033
H12 -0.263 1.418 -0.489 0.010 -0.012 0.033 0.176 0.320 -0.066 0.002
H13 -1.288 1.597 0.886 -0.003 -0.065 -0.021 -1.068 2.828 2.766 0.119
H14 2.027 0.430 -1.141 -0.058 -0.025 -0.028 0.166 0.838 0.027 0.016
H15 2.822 -1.134 -1.431 -0.066 -0.046 -0.007 -0.082 1.311 1.216 0.032
H16 2.895 0.313 1.099 0.026 -0.049 -0.016 -2.411 3.247 3.899 0.142
H17 3.554 -1.084 0.882 -0.078 -0.031 0.032 -0.121 0.955 -0.633 0.020

Sum of the work: 1.309 eV. Energy above the relaxed shape: 1.263 eV

# CCCC(O)(O)NC(C)=O

atom x y z dx dy dz Fx Fy Fz work
C1 -2.105 -1.133 -2.818 -0.064 0.038 -0.029 3.386 -4.552 -0.437 0.189
C2 -0.802 -0.609 -2.235 -0.019 -0.100 0.013 -3.398 4.405 0.179 0.187
C3 -0.782 -0.446 -0.757 0.021 -0.008 -0.027 -2.111 -0.766 0.916 0.031
C4 0.378 0.234 -0.171 -0.067 0.045 -0.024 3.721 -0.480 1.482 0.153
O5 0.509 1.541 -0.624 -0.052 0.052 0.016 1.930 -0.118 0.848 0.046
O6 1.620 -0.613 -0.467 0.080 -0.013 0.028 -5.839 -0.945 -2.293 0.260
N7 0.285 0.210 1.310 -0.033 -0.021 -0.004 6.239 2.880 -1.394 0.130
C8 1.319 0.748 2.153 0.016 -0.002 0.083 -1.926 0.026 -5.428 0.241
C9 1.054 0.757 3.552 -0.032 -0.025 -0.006 0.618 -0.083 3.206 0.018
O10 2.275 1.296 1.594 -0.057 0.108 0.040 -0.236 -0.568 0.806 0.008
H11 -2.909 -0.601 -2.523 0.026 0.024 -0.039 -2.645 1.761 0.910 0.031
H12 -2.201 -2.231 -2.480 -0.067 -0.038 -0.060 -0.312 1.512 -0.349 0.008
H13 -2.032 -1.215 -3.908 -0.003 -0.006 -0.031 -0.137 0.341 0.220 0.004
H14 0.044 -1.063 -2.462 -0.057 -0.001 0.103 3.480 -2.421 -1.709 0.186
H15 -0.748 0.434 -2.605 -0.063 -0.066 0.043 0.444 -0.416 -0.179 0.004
H16 -1.675 0.143 -0.429 -0.015 -0.008 -0.035 0.496 -0.535 -0.111 0.000
H17 -0.834 -1.457 -0.330 0.059 -0.015 -0.020 -0.082 0.301 0.319 0.008
H18 1.366 1.856 -0.172 0.032 -0.019 0.037 -1.806 -0.442 -0.855 0.041
H19 2.345 -0.238 -0.107 0.036 -0.036 -0.040 3.400 2.272 2.032 0.020
H20 -0.479 -0.122 1.678 0.041 -0.003 -0.063 -4.812 -2.178 2.468 0.173
H21 1.058 1.851 3.858 0.015 0.029 -0.018 -0.154 -1.445 -0.062 0.022
H22 1.966 0.259 4.020 0.025 -0.060 -0.023 -1.232 0.713 -0.190 0.035
H23 0.125 0.209 3.872 -0.049 -0.067 0.010 0.977 0.739 -0.378 0.051

Sum of the work: 1.845 eV. Energy above the relaxed shape: 1.810 eV